Computed enthalpies of isomers of C10H13NO3 (isolated molecules, 298.15 K, ±3 kJ/mol):

isomer                            relative enthalpy (kJ/mol)
O=[N+]([O-])C[C@@H](O)CCc1ccccc1  350.9
Cc1ccc(C(O)(O)CC(N)=O)cc1         0.0